Reaction enthalpies from bond strengths, computed (gas phase, 298.15 K, bond dissociation enthalpies in kJ/mol, ±3 kJ/mol)

C=CC(OCC=CNC(C)=O)C(C)=O + Cl -> CC(=O)Cl + C=CC(OCC=CN)C(C)=O; broken C-N in C=CC(OCC=CNC(C)=O)C(C)=O 362, Cl-H in Cl 431; formed C-Cl in CC(=O)Cl 352, N-H in C=CC(OCC=CN)C(C)=O 373; ΔH 793 - 725 = 68 kJ/mol